# Conformers (calculated, isolated molecules, atoms numbered as in the SMILES, hydrogens last, from a machine-learned potential, ±0.004 eV)

## CC(=O)NC[C@@H](F)c1ccc(C#N)cc1

{"conformer": "1", "shape": "C1-C2-N4-C5 -177°; C2-N4-C5-C6 77°; N4-C5-C6-F7 66°; C5-C6-C8-C9 76°", "delta_e_ev": 0.000}
{"conformer": "2", "shape": "C1-C2-N4-C5 -174°; C2-N4-C5-C6 76°; N4-C5-C6-F7 65°; C5-C6-C8-C9 76°", "delta_e_ev": 0.001}
{"conformer": "3", "shape": "C1-C2-N4-C5 174°; C2-N4-C5-C6 -109°; N4-C5-C6-F7 -68°; C5-C6-C8-C9 54°", "delta_e_ev": 0.023}
{"conformer": "4", "shape": "C1-C2-N4-C5 -179°; C2-N4-C5-C6 -73°; N4-C5-C6-F7 -178°; C5-C6-C8-C9 93°", "delta_e_ev": 0.056}

## CC(=O)O[C@@H](CCC#N)C(F)F

{"conformer": "1", "shape": "C1-C2-O4-C5 -178°; C2-O4-C5-C6 81°; O4-C5-C6-C7 43°; C5-C6-C7-C8 -73°; O4-C5-C10-F11 173°", "delta_e_ev": 0.000}
{"conformer": "2", "shape": "C1-C2-O4-C5 -177°; C2-O4-C5-C6 158°; O4-C5-C6-C7 -64°; C5-C6-C7-C8 180°; O4-C5-C10-F11 177°", "delta_e_ev": 0.017}
{"conformer": "3", "shape": "C1-C2-O4-C5 175°; C2-O4-C5-C6 106°; O4-C5-C6-C7 -65°; C5-C6-C7-C8 -179°; O4-C5-C10-F11 64°", "delta_e_ev": 0.028}
{"conformer": "4", "shape": "C1-C2-O4-C5 -177°; C2-O4-C5-C6 159°; O4-C5-C6-C7 -175°; C5-C6-C7-C8 59°; O4-C5-C10-F11 -72°", "delta_e_ev": 0.045}
{"conformer": "5", "shape": "C1-C2-O4-C5 176°; C2-O4-C5-C6 108°; O4-C5-C6-C7 -65°; C5-C6-C7-C8 -178°; O4-C5-C10-F11 59°", "delta_e_ev": 0.060}

## C=CCCC(=S)OC[N+](=O)[O-]

{"conformer": "1", "shape": "C1-C2-C3-C4 113°; C2-C3-C4-C5 63°; C3-C4-C5-S6 -112°; C4-C5-O7-C8 -176°; C5-O7-C8-N9 79°", "delta_e_ev": 0.000}
{"conformer": "2", "shape": "C1-C2-C3-C4 -6°; C2-C3-C4-C5 -66°; C3-C4-C5-S6 140°; C4-C5-O7-C8 -177°; C5-O7-C8-N9 79°", "delta_e_ev": 0.027}
{"conformer": "3", "shape": "C1-C2-C3-C4 115°; C2-C3-C4-C5 -64°; C3-C4-C5-S6 -55°; C4-C5-O7-C8 180°; C5-O7-C8-N9 80°", "delta_e_ev": 0.030}
{"conformer": "4", "shape": "C1-C2-C3-C4 -1°; C2-C3-C4-C5 -179°; C3-C4-C5-S6 104°; C4-C5-O7-C8 180°; C5-O7-C8-N9 79°", "delta_e_ev": 0.033}
{"conformer": "5", "shape": "C1-C2-C3-C4 116°; C2-C3-C4-C5 -58°; C3-C4-C5-S6 124°; C4-C5-O7-C8 174°; C5-O7-C8-N9 -156°", "delta_e_ev": 0.080}

## C=CCS[C@@](CO)(Oc1[nH]nc(C(N)=O)c1Br)C(=O)O

{"conformer": "1", "shape": "C1-C2-C3-S4 -18°; C2-C3-S4-C5 146°; C3-S4-C5-C6 156°; S4-C5-C6-O7 178°; C5-C6-O7-H28 -62°; hydrogen bond N10-H···O19 2.13 Å", "delta_e_ev": 0.000}
{"conformer": "2", "shape": "C1-C2-C3-S4 -111°; C2-C3-S4-C5 -165°; C3-S4-C5-C6 -37°; S4-C5-C6-O7 -52°; C5-C6-O7-H28 -65°; hydrogen bond O7-H···O19 2.17 Å", "delta_e_ev": 0.048}
{"conformer": "3", "shape": "C1-C2-C3-S4 114°; C2-C3-S4-C5 112°; C3-S4-C5-C6 -78°; S4-C5-C6-O7 57°; C5-C6-O7-H28 75°; hydrogen bond N10-H···O19 2.03 Å", "delta_e_ev": 0.118}
{"conformer": "4", "shape": "C1-C2-C3-S4 8°; C2-C3-S4-C5 92°; C3-S4-C5-C6 -46°; S4-C5-C6-O7 -174°; C5-C6-O7-H28 -58°; hydrogen bond N10-H···O19 2.01 Å", "delta_e_ev": 0.151}
{"conformer": "5", "shape": "C1-C2-C3-S4 113°; C2-C3-S4-C5 163°; C3-S4-C5-C6 -171°; S4-C5-C6-O7 -45°; C5-C6-O7-H28 -64°; hydrogen bond N10-H···O19 2.14 Å", "delta_e_ev": 0.157}

## C[S@@](=O)/C=C/C=C\C=C/F

{"conformer": "1", "shape": "C1-S2-C4-C5 -118°; C4-C5-C6-C7 -179°; C6-C7-C8-C9 -180°", "delta_e_ev": 0.000}
{"conformer": "2", "shape": "C1-S2-C4-C5 121°; C4-C5-C6-C7 179°; C6-C7-C8-C9 -179°", "delta_e_ev": 0.088}
{"conformer": "3", "shape": "C1-S2-C4-C5 -117°; C4-C5-C6-C7 40°; C6-C7-C8-C9 -173°", "delta_e_ev": 0.141}
{"conformer": "4", "shape": "C1-S2-C4-C5 -115°; C4-C5-C6-C7 -174°; C6-C7-C8-C9 48°", "delta_e_ev": 0.162}

## C[S@@](=O)\C=C/C=C/C=C/F

{"conformer": "1", "shape": "C1-S2-C4-C5 -120°; C4-C5-C6-C7 179°; C6-C7-C8-C9 180°", "delta_e_ev": 0.000}
{"conformer": "2", "shape": "C1-S2-C4-C5 117°; C4-C5-C6-C7 -178°; C6-C7-C8-C9 -179°", "delta_e_ev": 0.011}
{"conformer": "3", "shape": "C1-S2-C4-C5 160°; C4-C5-C6-C7 36°; C6-C7-C8-C9 -180°", "delta_e_ev": 0.121}